## Conformers, calculated (gas phase, atoms numbered as in the SMILES, hydrogens last, ±0.1 kcal/mol)

### CN(C)[C@@H]1C[C@@H](S(C)(=O)=O)C(=O)O1

| conformer | shape | ΔE (kcal/mol) |
| --- | --- | --- |
| 1 | C1-N2-C4-C5 -168°; C5-C6-S7-C8 177° | 0.00 |
| 2 | C1-N2-C4-C5 57°; C5-C6-S7-C8 179° | 0.55 |
| 3 | C1-N2-C4-C5 -62°; C5-C6-S7-C8 177° | 2.39 |
| 4 | C1-N2-C4-C5 168°; C5-C6-S7-C8 179° | 2.66 |

### CN(C)[C@@H]1C[C@H](S(C)(=O)=O)C(=O)O1

| conformer | shape | ΔE (kcal/mol) |
| --- | --- | --- |
| 1 | C1-N2-C4-C5 65°; C5-C6-S7-C8 -180° | 0.00 |
| 2 | C1-N2-C4-C5 -59°; C5-C6-S7-C8 -178° | 3.70 |
| 3 | C1-N2-C4-C5 -169°; C5-C6-S7-C8 -82° | 3.90 |
| 4 | C1-N2-C4-C5 -78°; C5-C6-S7-C8 -179° | 4.09 |
| 5 | C1-N2-C4-C5 -60°; C5-C6-S7-C8 -82° | 5.87 |

### CN(C)[C@@H]1CCC(=O)O1

| conformer | shape | ΔE (kcal/mol) |
| --- | --- | --- |
| 1 | C1-N2-C4-C5 -177° | 0.00 |
| 2 | C1-N2-C4-C5 -170° | 0.51 |
| 3 | C1-N2-C4-C5 -61° | 2.50 |
| 4 | C1-N2-C4-C5 52° | 3.44 |
| 5 | C1-N2-C4-C5 56° | 3.93 |

### COC(=O)[C@@H]1C[C@H](Br)OC1=O

| conformer | shape | ΔE (kcal/mol) |
| --- | --- | --- |
| 1 | C1-O2-C3-O4 2°; O2-C3-C5-C6 129° | 0.00 |
| 2 | C1-O2-C3-O4 4°; O2-C3-C5-C6 -154° | 0.81 |
| 3 | C1-O2-C3-O4 -2°; O2-C3-C5-C6 -53° | 1.12 |
| 4 | C1-O2-C3-O4 -3°; O2-C3-C5-C6 55° | 1.61 |

### COC(=O)[C@@H]1C[C@@H](C#N)C(=O)O1

| conformer | shape | ΔE (kcal/mol) |
| --- | --- | --- |
| 1 | C1-O2-C3-O4 0°; O2-C3-C5-C6 -101° | 0.00 |
| 2 | C1-O2-C3-O4 -2°; O2-C3-C5-C6 80° | 0.59 |
| 3 | C1-O2-C3-O4 1°; O2-C3-C5-C6 158° | 2.16 |
| 4 | C1-O2-C3-O4 1°; O2-C3-C5-C6 149° | 2.22 |

### COC(=O)[C@@H]1C[C@H](C#N)C(=O)O1

| conformer | shape | ΔE (kcal/mol) |
| --- | --- | --- |
| 1 | C1-O2-C3-O4 4°; O2-C3-C5-C6 104° | 0.00 |
| 2 | C1-O2-C3-O4 -1°; O2-C3-C5-C6 -84° | 1.60 |
| 3 | C1-O2-C3-O4 1°; O2-C3-C5-C6 151° | 1.84 |